**Calculated bond dissociation enthalpy by substituent (gas phase, 298.15 K, ±0.02 eV)**

{"substituent": "ethyl", "molecule": "CCc1ccc(Br)[nH]1", "product": "CCC1=CC=C(Br)[N]1 + [H]", "bond_dissociation_enthalpy_ev": 3.785}
{"substituent": "mercapto", "molecule": "Sc1ccc(Br)[nH]1", "product": "SC1=CC=C(Br)[N]1 + [H]", "bond_dissociation_enthalpy_ev": 3.622}
{"substituent": "dimethylphosphino", "molecule": "CP(C)c1ccc(Br)[nH]1", "product": "CP(C)C1=CC=C(Br)[N]1 + [H]", "bond_dissociation_enthalpy_ev": 3.797}
{"substituent": "cyclopropyl", "molecule": "Brc1ccc(C2CC2)[nH]1", "product": "BrC1=CC=C(C2CC2)[N]1 + [H]", "bond_dissociation_enthalpy_ev": 3.638}
{"substituent": "bromo", "molecule": "Brc1ccc(Br)[nH]1", "product": "BrC1=CC=C(Br)[N]1 + [H]", "bond_dissociation_enthalpy_ev": 3.736}
{"substituent": "methoxycarbonyl", "molecule": "COC(=O)c1ccc(Br)[nH]1", "product": "COC(=O)C1=CC=C(Br)[N]1 + [H]", "bond_dissociation_enthalpy_ev": 4.144}
{"substituent": "isopropenyl", "molecule": "C=C(C)c1ccc(Br)[nH]1", "product": "C=C(C)C1=CC=C(Br)[N]1 + [H]", "bond_dissociation_enthalpy_ev": 3.668}
{"substituent": "nitro", "molecule": "O=[N+]([O-])c1ccc(Br)[nH]1", "product": "O=[N+]([O-])C1=CC=C(Br)[N]1 + [H]", "bond_dissociation_enthalpy_ev": 4.111}
{"substituent": "trifluoromethyl", "molecule": "FC(F)(F)c1ccc(Br)[nH]1", "product": "FC(F)(F)C1=CC=C(Br)[N]1 + [H]", "bond_dissociation_enthalpy_ev": 4.000}
{"substituent": "H", "molecule": "Brc1ccc[nH]1", "product": "BrC1=CC=C[N]1 + [H]", "bond_dissociation_enthalpy_ev": 3.927}
{"substituent": "acetoxy", "molecule": "CC(=O)Oc1ccc(Br)[nH]1", "product": "CC(=O)OC1=CC=C(Br)[N]1 + [H]", "bond_dissociation_enthalpy_ev": 3.658}
{"substituent": "benzyl", "molecule": "Brc1ccc(Cc2ccccc2)[nH]1", "product": "BrC1=CC=C(Cc2ccccc2)[N]1 + [H]", "bond_dissociation_enthalpy_ev": 3.808}
{"substituent": "4-(trifluoromethyl)phenyl", "molecule": "FC(F)(F)c1ccc(-c2ccc(Br)[nH]2)cc1", "product": "FC(F)(F)c1ccc(C2=CC=C(Br)[N]2)cc1 + [H]", "bond_dissociation_enthalpy_ev": 3.666}
{"substituent": "formyl", "molecule": "O=Cc1ccc(Br)[nH]1", "product": "O=CC1=CC=C(Br)[N]1 + [H]", "bond_dissociation_enthalpy_ev": 4.084}
{"substituent": "4-methylphenyl", "molecule": "Cc1ccc(-c2ccc(Br)[nH]2)cc1", "product": "Cc1ccc(C2=CC=C(Br)[N]2)cc1 + [H]", "bond_dissociation_enthalpy_ev": 3.609}
{"substituent": "aminomethyl", "molecule": "NCc1ccc(Br)[nH]1", "product": "NCC1=CC=C(Br)[N]1 + [H]", "bond_dissociation_enthalpy_ev": 3.865}
{"substituent": "acetyl", "molecule": "CC(=O)c1ccc(Br)[nH]1", "product": "CC(=O)C1=CC=C(Br)[N]1 + [H]", "bond_dissociation_enthalpy_ev": 4.053}
{"substituent": "cyano", "molecule": "N#Cc1ccc(Br)[nH]1", "product": "N#CC1=CC=C(Br)[N]1 + [H]", "bond_dissociation_enthalpy_ev": 3.981}
{"substituent": "amino", "molecule": "Nc1ccc(Br)[nH]1", "product": "NC1=CC=C(Br)[N]1 + [H]", "bond_dissociation_enthalpy_ev": 3.250}